Bond strengths, computed (gas phase, 298.15 K, some bonds left out, ±0.02 eV)

C#Cc1ncc[nH]1

bond	radicals formed	bond dissociation enthalpy (eV)
C-C	[C]#C + [c]1ncc[nH]1	6.202
C-H	[C]#Cc1ncc[nH]1 + hydrogen atom, [H]	5.535
C-H	C#Cc1nc[c][nH]1 + hydrogen atom, [H]	5.216
C-H	C#Cc1n[c]c[nH]1 + hydrogen atom, [H]	5.100
N-H	C#CC1=NC=C[N]1 + hydrogen atom, [H]	4.057

NS(=O)(=O)c1cscn1

bond	radicals formed	bond dissociation enthalpy (eV)
C-H	NS(=O)(=O)c1[c]scn1 + hydrogen atom, [H]	5.255
C-H	NS(=O)(=O)c1cs[c]n1 + hydrogen atom, [H]	4.885
N-H	[NH]S(=O)(=O)c1cscn1 + hydrogen atom, [H]	4.709
C-S	N[S](=O)=O + [c]1cscn1	3.686

OCCC1=NOCC1

bond	radicals formed	bond dissociation enthalpy (eV)
C-C	[CH2]CO + [C]1=NOCC1	4.705
O-H	[O]CCC1=NOCC1 + hydrogen atom, [H]	4.659
C-O	hydroxyl radical, [OH] + [CH2]CC1=NOCC1	4.207
C-H	O[CH]CC1=NOCC1 + hydrogen atom, [H]	4.134
C-H	OCCC1=NO[CH]C1 + hydrogen atom, [H]	4.046
C-H	OC[CH]C1=NOCC1 + hydrogen atom, [H]	3.805
C-H	OCCC1=NOC[CH]1 + hydrogen atom, [H]	3.645
C-C	[CH2]O + [CH2]C1=NOCC1	3.254

propargylbenzene, C#CCc1ccccc1

bond	radicals formed	bond dissociation enthalpy (eV)
C-H	[C]#CCc1ccccc1 + hydrogen atom, [H]	5.765
C-H	C#CCc1cc[c]cc1 + hydrogen atom, [H]	4.898
C-H	C#CCc1[c]cccc1 + hydrogen atom, [H]	4.895
C-H	C#CCc1c[c]ccc1 + hydrogen atom, [H]	4.856
C-C	[C]#C + benzyl radical, [CH2]c1ccccc1	4.839
C-C	C#C[CH2] + phenyl radical, [c]1ccccc1	3.919
C-H	C#C[CH]c1ccccc1 + hydrogen atom, [H]	3.420